# Bonds broken and formed, computed (gas phase, 298.15 K, bond dissociation enthalpies in kcal/mol, machine-learned potential, ±0.5 kcal/mol)

C#CC(=O)CC=C + OO → C#CC(=O)CC(=C)O + O
Broken: C-H in C#CC(=O)CC=C 109.0, O-O in OO 50.1
Formed: C-O in C#CC(=O)CC(=C)O 110.5, H-O in O 118.6
ΔH = 159.1 - 229.1 = -70.0 kcal/mol

CC(N=[N+]=[N-])c1ccc(Cl)cc1 + ClCl → Cl + CC(Cl)(N=[N+]=[N-])c1ccc(Cl)cc1
Broken: H-C in CC(N=[N+]=[N-])c1ccc(Cl)cc1 83.9, Cl-Cl in ClCl 57.8
Formed: H-Cl in Cl 103.0, C-Cl in CC(Cl)(N=[N+]=[N-])c1ccc(Cl)cc1 68.9
ΔH = 141.7 - 171.9 = -30.2 kcal/mol